**Torsional profiles of C=C=CSC (calculated, gas phase, the rest relaxed at each angle, atoms numbered as in the SMILES, hydrogens last, ±0.1 kcal/mol)**

{"c2_c3_s4_c5_angle_degrees": 0, "relative_energy_kcal_per_mol": 0.0}
{"c2_c3_s4_c5_angle_degrees": 30, "relative_energy_kcal_per_mol": 1.2}
{"c2_c3_s4_c5_angle_degrees": 60, "relative_energy_kcal_per_mol": 2.9}
{"c2_c3_s4_c5_angle_degrees": 90, "relative_energy_kcal_per_mol": 2.9}
{"c2_c3_s4_c5_angle_degrees": 120, "relative_energy_kcal_per_mol": 2.1}
{"c2_c3_s4_c5_angle_degrees": 150, "relative_energy_kcal_per_mol": 2.0}
{"c2_c3_s4_c5_angle_degrees": 180, "relative_energy_kcal_per_mol": 2.5}
{"c2_c3_s4_c5_angle_degrees": 210, "relative_energy_kcal_per_mol": 2.0}
{"c2_c3_s4_c5_angle_degrees": 240, "relative_energy_kcal_per_mol": 2.1}
{"c2_c3_s4_c5_angle_degrees": 270, "relative_energy_kcal_per_mol": 2.9}
{"c2_c3_s4_c5_angle_degrees": 300, "relative_energy_kcal_per_mol": 2.9}
{"c2_c3_s4_c5_angle_degrees": 330, "relative_energy_kcal_per_mol": 1.2}